Calculated electron affinities of radicals (gas phase, 298.15 K, ±0.5 kcal/mol):

radical: anion; electron affinity (kcal/mol)
CSC=C[CH]S(C)=O: CSC=C[CH-]S(C)=O; 43.4
[CH2]S(=O)CC=CSC: [CH2-]S(=O)CC=CSC; 42.4
C=COC(=O)[CH][SiH3]: C=COC(=O)[CH-][SiH3]; 61.1
Cc1ncccc1[NH]: Cc1ncccc1[NH-]; 42.7
CC([O])=CCF: CC([O-])=CCF; 50.2